Geometry of CCc1ncc(Cl)c2cnnc(/N=C/c3nc(CCO)cs3)c12, C15H14ClN5OS, computed (isolated molecules, Å, at the energy minimum)

37
CCc1ncc(Cl)c2cnnc(/N=C/c3nc(CCO)cs3)c12
C 2.223 1.578 -3.001
N -3.866 -1.254 0.364
H -0.831 -0.632 -1.638
N -2.724 -0.633 -0.021
C 0.858 0.836 3.101
H -1.826 -2.810 5.535
H -4.864 -2.270 1.807
C -0.523 -1.245 2.974
C 2.800 1.655 -4.380
C 1.724 1.682 -5.462
C -0.290 0.014 -0.947
H 1.011 2.487 -5.251
H 3.439 0.788 -4.559
H 1.105 -0.750 1.660
C -2.845 -1.808 2.471
H 3.421 2.548 -4.455
C -3.926 -1.799 1.549
N 1.172 0.731 -2.750
C 0.827 -0.639 2.704
C -1.671 -0.616 0.767
H 1.535 -1.197 3.314
N -0.637 -1.811 4.164
H 0.158 1.412 2.499
H 2.186 1.888 -6.425
C 2.635 2.292 -1.907
C -1.636 -1.206 2.075
S 1.702 1.902 -0.531
H 1.856 1.247 2.951
C -1.802 -2.367 4.549
C 0.799 0.801 -1.497
O 1.064 0.441 -5.595
H 3.429 3.018 -1.857
C -2.913 -2.395 3.749
H 0.596 0.949 4.152
N -0.563 0.100 0.298
Cl -4.361 -3.146 4.308
H 0.736 0.210 -4.717

Rotational constants (GHz): 0.533, 0.095, 0.083